Computed conformers (gas phase, atoms numbered as in the SMILES, hydrogens last, machine-learned potential, ±0.004 eV)

N#C/C=C\C=N\CN:

| conformer | shape | relative energy (eV) |
| --- | --- | --- |
| 1 | C3-C4-C5-N6 -180°; C5-N6-C7-N8 125°; N6-C7-N8-H14 -61° | 0.000 |
| 2 | C3-C4-C5-N6 -179°; C5-N6-C7-N8 126°; N6-C7-N8-H14 60° | 0.104 |
| 3 | C3-C4-C5-N6 -24°; C5-N6-C7-N8 -124°; N6-C7-N8-H14 -56° | 0.172 |
| 4 | C3-C4-C5-N6 16°; C5-N6-C7-N8 118°; N6-C7-N8-H14 52° | 0.284 |

N#C/C=C/C=N/N:

| conformer | shape | relative energy (eV) |
| --- | --- | --- |
| 1 | C3-C4-C5-N6 -180°; C5-N6-N7-H11 -27° | 0.000 |
| 2 | C3-C4-C5-N6 4°; C5-N6-N7-H11 -26° | 0.101 |

N#C/C=C/C=N\N:

| conformer | shape | relative energy (eV) |
| --- | --- | --- |
| 1 | C3-C4-C5-N6 174°; C5-N6-N7-H11 -163° | 0.000 |
| 2 | C3-C4-C5-N6 -27°; C5-N6-N7-H11 -32° | 0.067 |
| 3 | C3-C4-C5-N6 -67°; C5-N6-N7-H11 158° | 0.201 |

N#C/C=C/C=N/O:

| conformer | shape | relative energy (eV) |
| --- | --- | --- |
| 1 | C3-C4-C5-N6 180°; C5-N6-O7-H11 -180° | 0.000 |
| 2 | C3-C4-C5-N6 0°; C5-N6-O7-H11 180° | 0.114 |